## Conformers, calculated (isolated molecules, atoms numbered as in the SMILES, hydrogens last, from a machine-learned potential, ±0.1 kcal/mol)

### S/C=C\C1CCC1

conformer: shape, ΔE (kcal/mol)
1: H8-S1-C2-C3 -164°; C2-C3-C4-C5 -122°, 0.00
2: H8-S1-C2-C3 9°; C2-C3-C4-C5 -82°, 0.62
3: H8-S1-C2-C3 165°; C2-C3-C4-C5 -142°, 1.11
4: H8-S1-C2-C3 8°; C2-C3-C4-C5 -80°, 1.35
5: H8-S1-C2-C3 -179°; C2-C3-C4-C5 -54°, 2.16

17
S/C=C\C1CCC1 conformer 1, 0.00 kcal/mol
S -2.8486 -0.6815 -1.2572
C -1.2335 -0.6976 -1.9597
C -0.1310 -0.3823 -1.2734
C -0.0699 -0.0124 0.1619
C 0.5222 1.3683 0.5525
C 1.1566 0.6956 1.7878
C 1.0258 -0.6538 1.0509
H -3.4301 -1.3895 -2.2280
H -1.1827 -0.9400 -3.0111
H 0.8092 -0.3813 -1.8157
H -1.0438 -0.1381 0.6383
H -0.1714 2.1924 0.7009
H 1.2859 1.6667 -0.1663
H 0.4881 0.7404 2.6460
H 2.1490 1.0174 2.0929
H 1.9165 -0.8651 0.4579
H 0.7577 -1.5392 1.6224

17
S/C=C\C1CCC1 conformer 2, 0.62 kcal/mol
S -0.9938 0.4506 -3.0733
C -0.3350 -0.9767 -2.2978
C -0.0822 -1.1501 -0.9962
C -0.3259 -0.1442 0.0746
C 0.7182 0.9813 0.3317
C 0.4098 0.8513 1.8377
C -0.1393 -0.5618 1.5499
H -0.9298 1.2678 -2.0179
H -0.1299 -1.7636 -3.0105
H 0.3526 -2.0981 -0.6999
H -1.3128 0.3106 -0.0502
H 0.5623 1.9452 -0.1499
H 1.7211 0.6248 0.0990
H -0.3887 1.5292 2.1354
H 1.2365 0.9463 2.5370
H 0.6505 -1.3097 1.6313
H -1.0139 -0.9030 2.0991

17
S/C=C\C1CCC1 conformer 3, 1.11 kcal/mol
S 2.7875 1.6352 -0.2687
C 1.3063 1.4804 -1.2093
C 0.3008 0.6704 -0.8667
C 0.2781 -0.2411 0.3095
C -0.4156 -1.5971 0.0025
C -1.7287 -1.0251 0.5794
C -0.8943 0.0637 1.2882
H 3.4916 2.2563 -1.2177
H 1.2318 2.1179 -2.0777
H -0.5851 0.6894 -1.4932
H 1.2673 -0.3041 0.7617
H -0.0156 -2.3924 0.6286
H -0.4137 -1.9250 -1.0351
H -2.3613 -0.6029 -0.1996
H -2.3324 -1.6814 1.2011
H -0.6383 -0.2258 2.3060
H -1.2783 1.0815 1.2910

17
S/C=C\C1CCC1 conformer 4, 1.35 kcal/mol
S 2.9003 -1.0400 0.9028
C 1.4575 -1.8482 0.3240
C 0.3934 -1.2805 -0.2531
C 0.2504 0.1846 -0.5213
C -0.1668 1.0035 0.7389
C -1.6352 0.8745 0.2788
C -1.1155 0.5635 -1.1409
H 2.4759 0.2160 0.7345
H 1.5017 -2.9173 0.4776
H -0.4208 -1.9350 -0.5432
H 1.1321 0.5527 -1.0497
H 0.1818 2.0335 0.6711
H 0.1041 0.5898 1.7081
H -2.1100 0.0030 0.7261
H -2.2848 1.7368 0.4059
H -1.0362 1.4676 -1.7419
H -1.6279 -0.2046 -1.7176

### C=C[C@H]1C[C@H](S(N)(=O)=O)C[C@@]2(C(=O)O)C[C@](C=O)(OC(F)(F)F)[C@H]12

1: C1-C2-C3-C4 127°; C4-C5-S6-N7 63°; C5-S6-N7-H32 -116°; C10-C11-C12-O13 -105°; C11-C12-O14-H36 -178°, 0.00
2: C1-C2-C3-C4 -7°; C4-C5-S6-N7 178°; C5-S6-N7-H32 120°; C10-C11-C12-O13 -109°; C11-C12-O14-H36 -179°, 0.69
3: C1-C2-C3-C4 127°; C4-C5-S6-N7 62°; C5-S6-N7-H32 113°; C10-C11-C12-O13 -134°; C11-C12-O14-H36 -179°; C2 on C3 equatorial; S6 on C5 axial; C12 on C11 axial; C15 on C11 equatorial; C16 on C24 equatorial, 1.86
4: C1-C2-C3-C4 -114°; C4-C5-S6-N7 64°; C5-S6-N7-H32 114°; C10-C11-C12-O13 68°; C11-C12-O14-H36 -179°, 2.07
5: C1-C2-C3-C4 132°; C4-C5-S6-N7 -62°; C5-S6-N7-H32 -125°; C10-C11-C12-O13 -101°; C11-C12-O14-H36 -179°, 2.64

### C=C[C@H]1C[C@@H](S(N)(=O)=O)C[C@]2(C(=O)O)C[C@](C=O)(OC(F)(F)F)[C@@H]12

1: C1-C2-C3-C4 123°; C4-C5-S6-N7 62°; C5-S6-N7-H32 125°; C10-C11-C12-O13 91°; C11-C12-O14-H36 178°, 0.00
2: C1-C2-C3-C4 123°; C4-C5-S6-N7 -62°; C5-S6-N7-H32 -117°; C10-C11-C12-O13 94°; C11-C12-O14-H36 177°, 0.39
3: C1-C2-C3-C4 122°; C4-C5-S6-N7 -62°; C5-S6-N7-H32 -117°; C10-C11-C12-O13 93°; C11-C12-O14-H36 177°, 1.17
4: C1-C2-C3-C4 2°; C4-C5-S6-N7 -178°; C5-S6-N7-H32 117°; C10-C11-C12-O13 152°; C11-C12-O14-H36 -177°, 3.58
5: C1-C2-C3-C4 -4°; C4-C5-S6-N7 60°; C5-S6-N7-H32 117°; C10-C11-C12-O13 -158°; C11-C12-O14-H36 -180°, 4.69

### OCCCCBr

1: H7-O1-C2-C3 -177°; O1-C2-C3-C4 -54°; C2-C3-C4-C5 -54°; C3-C4-C5-Br6 -60°, 0.00
2: H7-O1-C2-C3 180°; O1-C2-C3-C4 60°; C2-C3-C4-C5 -180°; C3-C4-C5-Br6 -66°, 0.16
3: H7-O1-C2-C3 52°; O1-C2-C3-C4 66°; C2-C3-C4-C5 -63°; C3-C4-C5-Br6 -59°, 0.40
4: H7-O1-C2-C3 64°; O1-C2-C3-C4 61°; C2-C3-C4-C5 180°; C3-C4-C5-Br6 66°, 0.64
5: H7-O1-C2-C3 180°; O1-C2-C3-C4 63°; C2-C3-C4-C5 180°; C3-C4-C5-Br6 -179°, 0.75

15
OCCCCBr conformer 1, 0.00 kcal/mol
O 0.6602 -0.6267 -1.8299
C 0.0709 0.5710 -1.3329
C 0.6480 0.8444 0.0386
C 0.5001 -0.3250 1.0055
C -0.9093 -0.8501 1.1620
Br -2.1396 0.5191 1.8179
H 0.3371 -0.7781 -2.7187
H -1.0166 0.4665 -1.2733
H 0.2891 1.4120 -1.9954
H 0.1543 1.7283 0.4446
H 1.7079 1.0798 -0.0636
H 0.8888 -0.0376 1.9827
H 1.1022 -1.1624 0.6465
H -0.9623 -1.6492 1.8934
H -1.3310 -1.1920 0.2226

15
OCCCCBr conformer 2, 0.16 kcal/mol
O -1.3434 1.8968 -0.3012
C -1.6185 0.6252 0.2766
C -0.5753 -0.3508 -0.2153
C 0.8349 0.0638 0.1740
C 1.9011 -0.8941 -0.3057
Br 1.7722 -2.6349 0.5719
H -2.0063 2.5173 0.0031
H -1.5829 0.6868 1.3688
H -2.6145 0.2815 -0.0128
H -0.6479 -0.4277 -1.3028
H -0.8003 -1.3357 0.1972
H 1.0536 1.0398 -0.2642
H 0.9076 0.1757 1.2578
H 2.9013 -0.5420 -0.0787
H 1.8184 -1.1017 -1.3687

15
OCCCCBr conformer 3, 0.40 kcal/mol
O -1.2088 1.5113 0.3664
C 0.1791 1.4467 0.6649
C 0.7208 0.0306 0.7482
C 0.7119 -0.7495 -0.5615
C -0.6499 -1.0239 -1.1680
Br -1.7917 -2.0464 0.0461
H -1.6742 0.9443 0.9859
H 0.6743 1.9956 -0.1366
H 0.3892 1.9708 1.6016
H 0.1647 -0.5230 1.5088
H 1.7513 0.0903 1.1053
H 1.2799 -0.1929 -1.3141
H 1.2286 -1.6987 -0.4140
H -0.5714 -1.6385 -2.0586
H -1.2039 -0.1168 -1.3744

15
OCCCCBr conformer 4, 0.64 kcal/mol
O -1.3249 0.4000 1.9953
C -1.6258 0.5421 0.6147
C -0.3840 0.5386 -0.2583
C 0.4027 -0.7575 -0.1462
C 1.6447 -0.7938 -1.0082
Br 2.9781 0.5066 -0.4221
H -0.8143 1.1647 2.2683
H -2.2625 -0.3077 0.3698
H -2.2054 1.4519 0.4384
H 0.2541 1.3813 0.0190
H -0.6860 0.7022 -1.2970
H 0.6696 -0.9417 0.8940
H -0.2315 -1.5916 -0.4642
H 1.4358 -0.5425 -2.0441
H 2.1493 -1.7526 -0.9595

### CC(=O)/C=C/c1ccc([N+](=O)[O-])cc1

1: C1-C2-C4-C5 0°; C4-C5-C6-C7 1°; C8-C9-N10-O11 180°, 0.00
2: C1-C2-C4-C5 -180°; C4-C5-C6-C7 5°; C8-C9-N10-O11 -180°, 0.13

### CC(=O)/C=C\c1ccc([N+](=O)[O-])cc1

1: C1-C2-C4-C5 -160°; C4-C5-C6-C7 -17°; C8-C9-N10-O11 179°, 0.00
2: C1-C2-C4-C5 155°; C4-C5-C6-C7 22°; C8-C9-N10-O11 -180°, 0.00
3: C1-C2-C4-C5 180°; C4-C5-C6-C7 -148°; C8-C9-N10-O11 -180°, 0.20
4: C1-C2-C4-C5 -30°; C4-C5-C6-C7 -49°; C8-C9-N10-O11 180°, 0.61